# Isomers of C11H20S (computed, isolated molecules, 298.15 K, ±0.9 kJ/mol)

isomer: relative enthalpy (kJ/mol)
CC[C@@H]1CC[C@H](S)C[C@H]1C1CC1: 22
CC[C@@H]1CC[C@H](S)C[C@@H]1C1CC1: 6
CC[C@@H]1CC[C@@H](S)C[C@@H]1C1CC1: 5
CC[C@@H]1CC[C@@H](S)C[C@H]1C1CC1: 0